# Bonds broken and formed, calculated (isolated molecules, 298.15 K, bond dissociation enthalpies in kJ/mol, ±2 kJ/mol)

O=C(S)CC(F)(F)F + OO → O=C(S)CO + OC(F)(F)F: ΔH -263.1 kJ/mol
  broken: C-C in O=C(S)CC(F)(F)F 381.1, O-O in OO 209.5
  formed: C-O in O=C(S)CO 374.1, C-O in OC(F)(F)F 479.6

CCC(=S)OCS(C)=O + CCl → C + CC(Cl)C(=S)OCS(C)=O: ΔH -10.0 kJ/mol
  broken: H-C in CCC(=S)OCS(C)=O 363.2, C-Cl in CCl 349.7
  formed: H-C in C 438.0, C-Cl in CC(Cl)C(=S)OCS(C)=O 284.9

C#CCC(=O)C1CO1 + N → C#CCC(N)=O + C1CO1: ΔH -37.9 kJ/mol
  broken: C-C in C#CCC(=O)C1CO1 372.7, N-H in N 448.6
  formed: C-N in C#CCC(N)=O 424.4, C-H in C1CO1 434.8